Reaction energies, computed (gas phase, 298.15 K, from a machine-learned potential, ±3 kJ/mol)

{"reaction": "C#CC1CC(=O)N(S(C)(=O)=O)C1 + ClCl -> C#CC1CN(S(C)(=O)=O)C(=O)C1Cl + Cl", "reaction_enthalpy_kj_per_mol": -105.6}
{"reaction": "C#CC1CC(=O)N(S(C)(=O)=O)C1 + [H][H] -> C=CC1CC(=O)N(S(C)(=O)=O)C1", "reaction_enthalpy_kj_per_mol": -174.7}
{"reaction": "C#CC1CC(=O)N(S(C)(=O)=O)C1 + C -> C#C + CC1CC(=O)N(S(C)(=O)=O)C1", "reaction_enthalpy_kj_per_mol": 20.0}
{"reaction": "C#CC1CC(=O)N(S(C)(=O)=O)C1 + ClCl -> C#CC1CC(=O)N(S(C)(=O)=O)C1Cl + Cl", "reaction_enthalpy_kj_per_mol": -125.7}
{"reaction": "C#CC1CC(=O)N(SC)C1 + ClCl -> C#CC1CN(SC)C(=O)C1Cl + Cl", "reaction_enthalpy_kj_per_mol": -109.6}
{"reaction": "C#CC1CC(=O)N(SC)C1 + C -> C#C + CSN1CC(C)CC1=O", "reaction_enthalpy_kj_per_mol": 23.3}
{"reaction": "C#CC1CC(=O)N(SC)C1 + [H][H] -> C=CC1CC(=O)N(SC)C1", "reaction_enthalpy_kj_per_mol": -172.4}
{"reaction": "C#CC1CC(=O)N(SC)C1 + ClCl -> C#CC1CC(=O)N(SCCl)C1 + Cl", "reaction_enthalpy_kj_per_mol": -115.7}